**Computed conformers (isolated molecules, atoms numbered as in the SMILES, hydrogens last, ±0.4 kJ/mol)**

COC(=O)N1CO[C@@H](C(=O)O)[C@@]2(N)C[C@H](Cl)CC[C@@]12OC(F)(F)F

conformer,shape,ΔE (kJ/mol)
1,C1-O2-C3-O4 1°; O2-C3-N5-C6 -7°; O7-C8-C9-O10 -180°; C8-C9-O11-H31 -1°; C8-C12-N13-H32 -51°; C8 on C12 equatorial; N13 on C12 axial; Cl16 on C15 axial; O20 on C19 equatorial; N5 on C19 axial; hydrogen bond O11-H···O7 1.89 Å,0.00
2,C1-O2-C3-O4 2°; O2-C3-N5-C6 3°; O7-C8-C9-O10 176°; C8-C9-O11-H31 1°; C8-C12-N13-H32 57°; hydrogen bond O11-H···O7 1.89 Å; hydrogen bond N13-H···O10 2.21 Å,10.57
3,C1-O2-C3-O4 1°; O2-C3-N5-C6 -15°; O7-C8-C9-O10 -177°; C8-C9-O11-H31 -2°; C8-C12-N13-H32 35°; C8 on C12 equatorial; N13 on C12 axial; Cl16 on C15 axial; O20 on C19 equatorial; N5 on C19 axial; hydrogen bond O11-H···O7 1.89 Å; hydrogen bond N13-H···O10 2.09 Å,17.45
4,C1-O2-C3-O4 3°; O2-C3-N5-C6 -175°; O7-C8-C9-O10 146°; C8-C9-O11-H31 -178°; C8-C12-N13-H32 60°; hydrogen bond N13-H···O10 2.19 Å,21.80
5,C1-O2-C3-O4 1°; O2-C3-N5-C6 -12°; O7-C8-C9-O10 -165°; C8-C9-O11-H31 180°; C8-C12-N13-H32 25°; C8 on C12 equatorial; N13 on C12 axial; Cl16 on C15 axial; O20 on C19 equatorial; N5 on C19 axial; hydrogen bond N13-H···O10 2.15 Å,23.45

COC(=O)N1CO[C@@H]2[C@@H]1C[C@@H]2S(N)(=O)=O

conformer,shape,ΔE (kJ/mol)
1,C1-O2-C3-O4 1°; O2-C3-N5-C6 -160°; C10-C11-S12-N13 -149°; C11-S12-N13-H26 -71°,0.00
2,C1-O2-C3-O4 1°; O2-C3-N5-C6 -160°; C10-C11-S12-N13 -162°; C11-S12-N13-H26 101°,0.26
3,C1-O2-C3-O4 1°; O2-C3-N5-C6 -160°; C10-C11-S12-N13 74°; C11-S12-N13-H26 112°,6.30

COC(=O)N1CO[C@@H]2[C@H](S(N)(=O)=O)C[C@@H]21

conformer,shape,ΔE (kJ/mol)
1,C1-O2-C3-O4 0°; O2-C3-N5-C6 -19°; C8-C9-S10-N11 50°; C9-S10-N11-H23 144°,0.00
2,C1-O2-C3-O4 -1°; O2-C3-N5-C6 -13°; C8-C9-S10-N11 56°; C9-S10-N11-H23 146°,1.00
3,C1-O2-C3-O4 -2°; O2-C3-N5-C6 166°; C8-C9-S10-N11 49°; C9-S10-N11-H23 -88°,1.02
4,C1-O2-C3-O4 0°; O2-C3-N5-C6 -14°; C8-C9-S10-N11 50°; C9-S10-N11-H23 -58°; hydrogen bond N11-H···O7 2.26 Å,1.54

COC(=O)N1CO[C@@H]2[C@H]1C[C@H]2S(N)(=O)=O

conformer,shape,ΔE (kJ/mol)
1,C1-O2-C3-O4 1°; O2-C3-N5-C6 -166°; C10-C11-S12-N13 170°; C11-S12-N13-H26 -122°,0.00
2,C1-O2-C3-O4 1°; O2-C3-N5-C6 178°; C10-C11-S12-N13 -71°; C11-S12-N13-H26 120°,2.79
3,C1-O2-C3-O4 1°; O2-C3-N5-C6 -3°; C10-C11-S12-N13 170°; C11-S12-N13-H26 112°,3.29
4,C1-O2-C3-O4 0°; O2-C3-N5-C6 -4°; C10-C11-S12-N13 -70°; C11-S12-N13-H26 -115°,3.45
5,C1-O2-C3-O4 1°; O2-C3-N5-C6 -167°; C10-C11-S12-N13 51°; C11-S12-N13-H26 -115°,3.76

COC(=O)N1CO[C@H]2[C@H](S(N)(=O)=O)C[C@@H]21

conformer,shape,ΔE (kJ/mol)
1,C1-O2-C3-O4 2°; O2-C3-N5-C6 -160°; C8-C9-S10-N11 74°; C9-S10-N11-H23 -113°,0.00
2,C1-O2-C3-O4 -1°; O2-C3-N5-C6 27°; C8-C9-S10-N11 74°; C9-S10-N11-H23 118°,1.82
3,C1-O2-C3-O4 2°; O2-C3-N5-C6 -160°; C8-C9-S10-N11 69°; C9-S10-N11-H23 69°,2.49
4,C1-O2-C3-O4 2°; O2-C3-N5-C6 -160°; C8-C9-S10-N11 -166°; C9-S10-N11-H23 -117°,3.20
5,C1-O2-C3-O4 -1°; O2-C3-N5-C6 27°; C8-C9-S10-N11 -49°; C9-S10-N11-H23 118°,6.14

COC(=O)N1CO[C@@H]2CC[C@H]2C1

conformer,shape,ΔE (kJ/mol)
1,C1-O2-C3-O4 0°; O2-C3-N5-C6 -19°,0.00
2,C1-O2-C3-O4 -1°; O2-C3-N5-C6 168°,2.26
3,C1-O2-C3-O4 0°; O2-C3-N5-C6 11°,10.04
4,C1-O2-C3-O4 0°; O2-C3-N5-C6 -178°,11.28